**Calculated enthalpies of isomers (gas phase, 298.15 K)**

C9H10ClNO2 (±0.6 kcal/mol):

isomer: relative enthalpy (kcal/mol)
O=C(NCCl)OCc1ccccc1: 0.0
O=C(NCc1ccccc1)OCCl: 1.4

C11H18ClN2OP (±0.3 kcal/mol):

C[C@H](Oc1cccnc1)N(C)[C@H](Cl)P(C)C: 0.0
C[C@H](Oc1cccnc1)N(C)[C@@H](Cl)P(C)C: 0.2

C11H12N2O3 (±0.3 kcal/mol):

CC(=O)N[C@H]1C[C@@H]1c1ccc([N+](=O)[O-])cc1: 0.0
CC(=O)N[C@H]1C[C@H]1c1ccc([N+](=O)[O-])cc1: 0.5

C9H13F2N (±0.2 kcal/mol):

N#CC[C@@H]1CC[C@@H](C(F)F)CC1: 0.0
N#CC[C@@H]1CC[C@H](C(F)F)CC1: 1.6

C7H10N8O6S (±0.3 kcal/mol):

O=S(=O)(N[C@H](NCO)n1c(O)nnc1/C=N/O)c1ncno1: 0.0
O=S(=O)(N[C@H](NCO)n1c(O)nnc1/C=N\O)c1ncno1: 5.9

C7H10O3 (±0.2 kcal/mol):

C=C(CO)CO/C=C/C=O: 0.0
C=C(CO)CO/C=C\C=O: 2.6

C5H5F3N2 (±0.2 kcal/mol):

N#CC/C=N/CC(F)(F)F: 0.0
N#CC/C=N\CC(F)(F)F: 3.6

C11H12ClN (±0.2 kcal/mol):

N[C@H]1C[C@@H]1/C=C/c1ccc(Cl)cc1: 0.0
N[C@H]1C[C@H]1/C=C/c1ccc(Cl)cc1: 0.2
N[C@H]1C[C@H]1/C=C\c1ccc(Cl)cc1: 2.0
N[C@H]1C[C@@H]1/C=C\c1ccc(Cl)cc1: 2.1